Calculated isomers of C11H12O2S (isolated molecules, 298.15 K, ±0.2 kcal/mol)

isomer: ΔH relative to the lowest isomer listed (kcal/mol)
C=C[C@H](O/C=C\c1cccs1)C(C)=O: 0.0
C=C[C@H](O/C=C/c1cccs1)C(C)=O: 0.2